A distorted molecule: calculated forces (meV/Å, ±9) and positions (Å); atoms in the order of the SMILES, hydrogens last

CC(=O)NCCCc1ccncc1

Energy above the relaxed shape: 11217 meV

atom	Fx (meV/Å)	Fy (meV/Å)	Fz (meV/Å)	x (Å)	y (Å)	z (Å)
C1	3309	-1611	9094	-4.136	0.582	-0.035
C2	-3147	-9622	-904	-2.568	0.621	0.427
O3	4188	8156	59	-1.792	1.422	0.474
N4	-9658	3622	-3416	-1.942	-0.786	0.709
C5	4634	2458	11136	-0.725	-1.007	1.052
C6	-8702	-5648	-2127	0.251	-1.573	0.248
C7	-856	8647	-7071	0.471	-1.019	-0.940
C8	2383	-4565	-3165	1.481	0.107	-0.598
C9	3294	-1389	-939	2.760	-0.405	-0.761
C10	6346	1413	1356	3.799	0.484	-0.557
N11	-5493	1692	292	3.843	1.767	-0.161
C12	3923	-12853	-2828	2.471	2.302	-0.047
C13	-5038	4753	2977	1.425	1.424	-0.413
H14	-150	-776	-1651	-4.519	1.135	0.903
H15	-794	3485	-5622	-4.180	1.152	-0.797
H16	-443	-537	-607	-4.473	-0.424	-0.002
H17	1202	-1109	373	-2.787	-1.320	0.875
H18	286	1380	-2707	-0.737	-1.633	2.160
H19	-1871	-2684	-1404	-0.137	0.139	1.561
H20	5226	-3645	3155	0.859	-2.176	0.653
H21	2095	1514	1128	-0.626	-2.582	-0.206
H22	1562	-2414	1907	-0.445	-0.267	-1.452
H23	1010	-205	269	0.666	-1.599	-1.830
H24	-2047	2149	1257	3.216	-1.438	-1.190
H25	-3600	-1588	-855	5.069	0.377	-0.519
H26	-1335	10035	1288	2.318	3.195	0.015
H27	3678	-661	-997	0.216	1.811	-0.196